## Computed conformers (isolated molecules, atoms numbered as in the SMILES, hydrogens last, from a machine-learned potential, ±0.1 kcal/mol)

### CSC/C=C\[SiH3]

conformer	shape	energy above the lowest (kcal/mol)
1	C1-S2-C3-C4 67°; S2-C3-C4-C5 -115°	0.00
2	C1-S2-C3-C4 172°; S2-C3-C4-C5 95°	1.53
3	C1-S2-C3-C4 -169°; S2-C3-C4-C5 -110°	1.56
4	C1-S2-C3-C4 68°; S2-C3-C4-C5 101°	2.11

### CSC/C=C/c1ccc(C(F)(F)F)cc1

conformer	shape	energy above the lowest (kcal/mol)
1	C1-S2-C3-C4 -67°; S2-C3-C4-C5 112°; C4-C5-C6-C7 15°; C8-C9-C10-F11 -140°	0.00
2	C1-S2-C3-C4 168°; S2-C3-C4-C5 113°; C4-C5-C6-C7 18°; C8-C9-C10-F11 -141°	1.72
3	C1-S2-C3-C4 167°; S2-C3-C4-C5 111°; C4-C5-C6-C7 165°; C8-C9-C10-F11 -37°	1.73
4	C1-S2-C3-C4 -74°; S2-C3-C4-C5 -118°; C4-C5-C6-C7 161°; C8-C9-C10-F11 112°	1.88
5	C1-S2-C3-C4 70°; S2-C3-C4-C5 115°; C4-C5-C6-C7 -1°; C8-C9-C10-F11 74°	1.89

### C[Si](C)(C)/C=C/COC(F)(F)F

conformer	shape	energy above the lowest (kcal/mol)
1	C1-Si2-C5-C6 4°; C5-C6-C7-O8 128°; C6-C7-O8-C9 173°; C7-O8-C9-F10 59°	0.00
2	C1-Si2-C5-C6 123°; C5-C6-C7-O8 4°; C6-C7-O8-C9 -107°; C7-O8-C9-F10 176°	0.47
3	C1-Si2-C5-C6 -1°; C5-C6-C7-O8 134°; C6-C7-O8-C9 -82°; C7-O8-C9-F10 -59°	0.58
4	C1-Si2-C5-C6 180°; C5-C6-C7-O8 0°; C6-C7-O8-C9 180°; C7-O8-C9-F10 60°	1.12

### C[Si](C)(C)/C=C\COC(F)(F)F

conformer	shape	energy above the lowest (kcal/mol)
1	C1-Si2-C5-C6 -178°; C5-C6-C7-O8 122°; C6-C7-O8-C9 -179°; C7-O8-C9-F10 -59°	0.00
2	C1-Si2-C5-C6 61°; C5-C6-C7-O8 -136°; C6-C7-O8-C9 89°; C7-O8-C9-F10 -178°	0.47
3	C1-Si2-C5-C6 62°; C5-C6-C7-O8 3°; C6-C7-O8-C9 -179°; C7-O8-C9-F10 -180°	0.65
4	C1-Si2-C5-C6 -60°; C5-C6-C7-O8 121°; C6-C7-O8-C9 104°; C7-O8-C9-F10 65°	0.85

### C[Si](C)(C)/C=C/CS(C)(=O)=O

conformer	shape	energy above the lowest (kcal/mol)
1	C1-Si2-C5-C6 120°; C5-C6-C7-S8 115°; C6-C7-S8-C9 -65°	0.00
2	C1-Si2-C5-C6 -119°; C5-C6-C7-S8 -109°; C6-C7-S8-C9 -174°	1.47
3	C1-Si2-C5-C6 -118°; C5-C6-C7-S8 93°; C6-C7-S8-C9 56°	1.49
4	C1-Si2-C5-C6 122°; C5-C6-C7-S8 -84°; C6-C7-S8-C9 -56°	1.49
5	C1-Si2-C5-C6 -125°; C5-C6-C7-S8 -99°; C6-C7-S8-C9 -58°	1.53

### C[Si](C)(C)/C=C/C[SiH3]

conformer	shape	energy above the lowest (kcal/mol)
1	C1-Si2-C5-C6 1°; C5-C6-C7-Si8 103°	0.00
2	C1-Si2-C5-C6 -1°; C5-C6-C7-Si8 -4°	1.57
3	C1-Si2-C5-C6 180°; C5-C6-C7-Si8 0°	2.72